# Reaction thermochemistry, computed (gas phase, 298.15 K, ±2 kJ/mol)

{"reaction": "COC=CCC1CC1 + [H][H] ⇌ COCCCC1CC1", "reaction_enthalpy_kj_per_mol": -108.0, "gibbs_energy_of_reaction_kj_per_mol": -71.0}
{"reaction": "COC=CCC1CC1 + ClCl ⇌ COC=CCC1CC1Cl + Cl", "reaction_enthalpy_kj_per_mol": -119.2, "gibbs_energy_of_reaction_kj_per_mol": -117.0}
{"reaction": "COC=CCC1CC1 + O ⇌ COC(O)CCC1CC1", "reaction_enthalpy_kj_per_mol": -63.9, "gibbs_energy_of_reaction_kj_per_mol": -17.8}
{"reaction": "COC=CCC1CC1 + Br ⇌ COC(Br)CCC1CC1", "reaction_enthalpy_kj_per_mol": -78.3, "gibbs_energy_of_reaction_kj_per_mol": -32.0}
{"reaction": "COC=CCC1CC1 + [H][H] ⇌ COC=CCC(C)C", "reaction_enthalpy_kj_per_mol": -158.7, "gibbs_energy_of_reaction_kj_per_mol": -125.3}
{"reaction": "COC=CCC1CC1 + Cl ⇌ COC(Cl)CCC1CC1", "reaction_enthalpy_kj_per_mol": -70.6, "gibbs_energy_of_reaction_kj_per_mol": -24.6}
{"reaction": "COC=CCC1CC1 + C=CC=C ⇌ COC1CC=CCC1CC1CC1", "reaction_enthalpy_kj_per_mol": -157.3, "gibbs_energy_of_reaction_kj_per_mol": -96.5}
{"reaction": "COC=CCC1CC1 + BrBr ⇌ COC(Br)C(Br)CC1CC1", "reaction_enthalpy_kj_per_mol": -127.9, "gibbs_energy_of_reaction_kj_per_mol": -79.8}
{"reaction": "COC=CCCC#N + O ⇌ COC=CCCC(N)=O", "reaction_enthalpy_kj_per_mol": -69.5, "gibbs_energy_of_reaction_kj_per_mol": -23.5}
{"reaction": "COC=CCCC#N + BrBr ⇌ COC(Br)C(Br)CCC#N", "reaction_enthalpy_kj_per_mol": -115.8, "gibbs_energy_of_reaction_kj_per_mol": -67.7}
{"reaction": "COC=CCCC#N + Br ⇌ COCC(Br)CCC#N", "reaction_enthalpy_kj_per_mol": -58.9, "gibbs_energy_of_reaction_kj_per_mol": -14.3}
{"reaction": "COC=CCCC#N + Cl ⇌ COC(Cl)CCCC#N", "reaction_enthalpy_kj_per_mol": -67.3, "gibbs_energy_of_reaction_kj_per_mol": -22.3}
{"reaction": "COC=CCCC#N + C ⇌ CC#N + CCC=COC", "reaction_enthalpy_kj_per_mol": 11.2, "gibbs_energy_of_reaction_kj_per_mol": 6.0}
{"reaction": "COC=CCCC#N + C ⇌ C#N + CCCC=COC", "reaction_enthalpy_kj_per_mol": 44.3, "gibbs_energy_of_reaction_kj_per_mol": 42.1}
{"reaction": "COC=CCCC#N + Br ⇌ COC(Br)CCCC#N", "reaction_enthalpy_kj_per_mol": -74.5, "gibbs_energy_of_reaction_kj_per_mol": -29.2}
{"reaction": "COC=CCCC#N + Cl ⇌ COCC(Cl)CCC#N", "reaction_enthalpy_kj_per_mol": -50.7, "gibbs_energy_of_reaction_kj_per_mol": -6.5}
{"reaction": "COC=CCN(C)C + O ⇌ COCC(O)CN(C)C", "reaction_enthalpy_kj_per_mol": -35.8, "gibbs_energy_of_reaction_kj_per_mol": 10.7}
{"reaction": "COC=CCN(C)C + Br ⇌ COC(Br)CCN(C)C", "reaction_enthalpy_kj_per_mol": -76.6, "gibbs_energy_of_reaction_kj_per_mol": -31.7}
{"reaction": "COC=CCN(C)C + C ⇌ C=COC + CCN(C)C", "reaction_enthalpy_kj_per_mol": 18.1, "gibbs_energy_of_reaction_kj_per_mol": 10.7}
{"reaction": "COC=CCN(C)C + BrBr ⇌ COC(Br)C(Br)CN(C)C", "reaction_enthalpy_kj_per_mol": -116.5, "gibbs_energy_of_reaction_kj_per_mol": -69.5}
{"reaction": "COC=CCN(C)C + Cl ⇌ COCC(Cl)CN(C)C", "reaction_enthalpy_kj_per_mol": -44.3, "gibbs_energy_of_reaction_kj_per_mol": -0.5}
{"reaction": "COC=CCN(C)C + C ⇌ CC=COC + CN(C)C", "reaction_enthalpy_kj_per_mol": 18.1, "gibbs_energy_of_reaction_kj_per_mol": 12.9}
{"reaction": "COC=CCN(C)C + Br ⇌ COCC(Br)CN(C)C", "reaction_enthalpy_kj_per_mol": -53.1, "gibbs_energy_of_reaction_kj_per_mol": -9.2}
{"reaction": "COC=CCN(C)C + O ⇌ COC(O)CCN(C)C", "reaction_enthalpy_kj_per_mol": -77.6, "gibbs_energy_of_reaction_kj_per_mol": -27.6}
{"reaction": "COC=CCOC(C)=O + [H][H] ⇌ COCCCOC(C)=O", "reaction_enthalpy_kj_per_mol": -108.0, "gibbs_energy_of_reaction_kj_per_mol": -72.6}
{"reaction": "COC=CCOC(C)=O + Br ⇌ COCC(Br)COC(C)=O", "reaction_enthalpy_kj_per_mol": -55.2, "gibbs_energy_of_reaction_kj_per_mol": -7.4}
{"reaction": "COC=CCOC(C)=O + Br ⇌ COC(Br)CCOC(C)=O", "reaction_enthalpy_kj_per_mol": -74.8, "gibbs_energy_of_reaction_kj_per_mol": -30.3}
{"reaction": "COC=CCOC(C)=O + O ⇌ CC(=O)O + COC=CCO", "reaction_enthalpy_kj_per_mol": 17.0, "gibbs_energy_of_reaction_kj_per_mol": 11.3}
{"reaction": "COC=CCOC(C)=O + BrBr ⇌ COC(Br)C(Br)COC(C)=O", "reaction_enthalpy_kj_per_mol": -113.2, "gibbs_energy_of_reaction_kj_per_mol": -64.5}
{"reaction": "COC=CCOC(C)=O + Cl ⇌ COCC(Cl)COC(C)=O", "reaction_enthalpy_kj_per_mol": -44.6, "gibbs_energy_of_reaction_kj_per_mol": 0.8}
{"reaction": "COC=CCOC(C)=O + C=CC=C ⇌ COC1CC=CCC1COC(C)=O", "reaction_enthalpy_kj_per_mol": -158.4, "gibbs_energy_of_reaction_kj_per_mol": -94.6}
{"reaction": "COC=CCOC(C)=O + C ⇌ CC=COC + COC(C)=O", "reaction_enthalpy_kj_per_mol": 22.5, "gibbs_energy_of_reaction_kj_per_mol": 13.0}
{"reaction": "COC=CCS + C ⇌ CC=COC + CS", "reaction_enthalpy_kj_per_mol": 16.4, "gibbs_energy_of_reaction_kj_per_mol": 8.4}
{"reaction": "COC=CCS + O ⇌ COCC(O)CS", "reaction_enthalpy_kj_per_mol": -36.0, "gibbs_energy_of_reaction_kj_per_mol": 10.8}
{"reaction": "COC=CCS + O ⇌ COC(O)CCS", "reaction_enthalpy_kj_per_mol": -65.4, "gibbs_energy_of_reaction_kj_per_mol": -16.4}
{"reaction": "COC=CCS + BrBr ⇌ COC(Br)C(Br)CS", "reaction_enthalpy_kj_per_mol": -120.0, "gibbs_energy_of_reaction_kj_per_mol": -71.4}
{"reaction": "COC=CCS + C ⇌ C=COC + CCS", "reaction_enthalpy_kj_per_mol": 16.0, "gibbs_energy_of_reaction_kj_per_mol": 8.8}
{"reaction": "COC=CCS + ClCl ⇌ COC=CC(S)Cl + Cl", "reaction_enthalpy_kj_per_mol": -114.2, "gibbs_energy_of_reaction_kj_per_mol": -112.2}
{"reaction": "COC=CCS + Br ⇌ COC(Br)CCS", "reaction_enthalpy_kj_per_mol": -75.9, "gibbs_energy_of_reaction_kj_per_mol": -30.2}
{"reaction": "COC=CCS + Cl ⇌ COCC(Cl)CS", "reaction_enthalpy_kj_per_mol": -50.6, "gibbs_energy_of_reaction_kj_per_mol": -6.9}
{"reaction": "COC=CCS(C)(=O)=O + O ⇌ COCC(O)CS(C)(=O)=O", "reaction_enthalpy_kj_per_mol": -34.2, "gibbs_energy_of_reaction_kj_per_mol": 13.9}
{"reaction": "COC=CCS(C)(=O)=O + BrBr ⇌ COC(Br)C(Br)CS(C)(=O)=O", "reaction_enthalpy_kj_per_mol": -108.6, "gibbs_energy_of_reaction_kj_per_mol": -59.5}
{"reaction": "COC=CCS(C)(=O)=O + Cl ⇌ COC(Cl)CCS(C)(=O)=O", "reaction_enthalpy_kj_per_mol": -64.7, "gibbs_energy_of_reaction_kj_per_mol": -18.6}
{"reaction": "COC=CCS(C)(=O)=O + O ⇌ COC(O)CCS(C)(=O)=O", "reaction_enthalpy_kj_per_mol": -66.4, "gibbs_energy_of_reaction_kj_per_mol": -15.9}
{"reaction": "COC=CCS(C)(=O)=O + ClCl ⇌ CS(=O)(=O)CC=COCCl + Cl", "reaction_enthalpy_kj_per_mol": -126.1, "gibbs_energy_of_reaction_kj_per_mol": -123.2}
{"reaction": "COC=CCS(C)(=O)=O + [H][H] ⇌ COCCCS(C)(=O)=O", "reaction_enthalpy_kj_per_mol": -103.7, "gibbs_energy_of_reaction_kj_per_mol": -67.0}
{"reaction": "COC=CCS(C)(=O)=O + Br ⇌ COC(Br)CCS(C)(=O)=O", "reaction_enthalpy_kj_per_mol": -71.6, "gibbs_energy_of_reaction_kj_per_mol": -25.2}
{"reaction": "COC=CCS(C)(=O)=O + C=CC=C ⇌ COC1CC=CCC1CS(C)(=O)=O", "reaction_enthalpy_kj_per_mol": -158.0, "gibbs_energy_of_reaction_kj_per_mol": -94.0}